## Reaction enthalpies from bond strengths (calculated, isolated molecules, 298.15 K, bond dissociation enthalpies in kcal/mol, machine-learned potential, ±0.5 kcal/mol)

C=CCC(C)C + hydrogen sulfide, S → C=C(S)CC(C)C + hydrogen, [H][H]: ΔH 9.6 kcal/mol
  broken: C-H in C=CCC(C)C 107.6, S-H in hydrogen sulfide, S 90.9
  formed: C-S in C=C(S)CC(C)C 84.8, H-H in hydrogen, [H][H] 104.1

COCC(C)CC1CC1 + chloromethane, CCl → methylcyclopropane, CC1CC1 + COCC(C)CCl: ΔH -2.1 kcal/mol
  broken: C-C in COCC(C)CC1CC1 98.7, C-Cl in chloromethane, CCl 83.6
  formed: C-C in methylcyclopropane, CC1CC1 98.5, C-Cl in COCC(C)CCl 85.9